Calculated bonds broken and formed (isolated molecules, 298.15 K, bond dissociation enthalpies in kcal/mol, ±0.5 kcal/mol)

NC1CCCC(C=O)O1 + bromine, BrBr -> NC1CCCC(Br)O1 + O=CBr
Broken: C-C in NC1CCCC(C=O)O1 79.9, Br-Br in bromine, BrBr 46.0
Formed: C-Br in NC1CCCC(Br)O1 71.1, C-Br in O=CBr 67.7
ΔH = 125.9 - 138.8 = -12.9 kcal/mol

N#CCNC(=O)CS + methane, C -> methanethiol, CS + CC(=O)NCC#N
Broken: S-C in N#CCNC(=O)CS 71.6, C-H in methane, C 104.7
Formed: S-C in methanethiol, CS 74.4, C-H in CC(=O)NCC#N 98.7
ΔH = 176.3 - 173.1 = 3.2 kcal/mol